Computed conformers (isolated molecules, atoms numbered as in the SMILES, hydrogens last, from a machine-learned potential, ±0.1 kcal/mol)

C[P@@](CCCO)NS(=O)(=O)[C@@]1(N)CCN1C#N

conformer: shape | energy above the lowest (kcal/mol)
- 1: C1-P2-C3-C4 -178°; P2-C3-C4-C5 -58°; C3-C4-C5-O6 -53°; C4-C5-O6-H27 154°; C1-P2-N7-S8 139°; hydrogen bond O6-H···O9 2.22 Å | 0.00
- 2: C1-P2-C3-C4 172°; P2-C3-C4-C5 59°; C3-C4-C5-O6 57°; C4-C5-O6-H27 -171°; C1-P2-N7-S8 146° | 3.02
- 3: C1-P2-C3-C4 171°; P2-C3-C4-C5 174°; C3-C4-C5-O6 -61°; C4-C5-O6-H27 -69°; C1-P2-N7-S8 146° | 3.98
- 4: C1-P2-C3-C4 -170°; P2-C3-C4-C5 -66°; C3-C4-C5-O6 -176°; C4-C5-O6-H27 66°; C1-P2-N7-S8 -58° | 4.88
- 5: C1-P2-C3-C4 -178°; P2-C3-C4-C5 -167°; C3-C4-C5-O6 65°; C4-C5-O6-H27 172°; C1-P2-N7-S8 -22°; hydrogen bond N12-H···O6 2.14 Å | 4.90

C#CCCC(C)=N

- 1: C2-C3-C4-C5 180°; C3-C4-C5-C6 180° | 0.00
- 2: C2-C3-C4-C5 59°; C3-C4-C5-C6 52° | 1.59
- 3: C2-C3-C4-C5 56°; C3-C4-C5-C6 48° | 1.59
- 4: C2-C3-C4-C5 -177°; C3-C4-C5-C6 85° | 1.67
- 5: C2-C3-C4-C5 -179°; C3-C4-C5-C6 78° | 1.87

C=C[C@@H](N/C=C/c1ccncc1)[Si](C)(C)C

- 1: C1-C2-C3-N4 -13°; C2-C3-N4-C5 -72°; C3-N4-C5-C6 -5°; C5-C6-C7-C8 17°; C2-C3-Si13-C14 -73° | 0.00
- 2: C1-C2-C3-N4 145°; C2-C3-N4-C5 -74°; C3-N4-C5-C6 10°; C5-C6-C7-C8 172°; C2-C3-Si13-C14 -171° | 0.40
- 3: C1-C2-C3-N4 135°; C2-C3-N4-C5 -61°; C3-N4-C5-C6 -154°; C5-C6-C7-C8 3°; C2-C3-Si13-C14 -170° | 1.28
- 4: C1-C2-C3-N4 -4°; C2-C3-N4-C5 -146°; C3-N4-C5-C6 7°; C5-C6-C7-C8 166°; C2-C3-Si13-C14 172° | 1.53

C=C[C@@H](N/C=C\c1ccncc1)[Si](C)(C)C

- 1: C1-C2-C3-N4 135°; C2-C3-N4-C5 -66°; C3-N4-C5-C6 -156°; C5-C6-C7-C8 -31°; C2-C3-Si13-C14 70° | 0.00
- 2: C1-C2-C3-N4 137°; C2-C3-N4-C5 -62°; C3-N4-C5-C6 -159°; C5-C6-C7-C8 154°; C2-C3-Si13-C14 -170° | 0.00
- 3: C1-C2-C3-N4 -11°; C2-C3-N4-C5 -85°; C3-N4-C5-C6 -170°; C5-C6-C7-C8 153°; C2-C3-Si13-C14 44° | 0.36
- 4: C1-C2-C3-N4 133°; C2-C3-N4-C5 -64°; C3-N4-C5-C6 158°; C5-C6-C7-C8 -152°; C2-C3-Si13-C14 48° | 0.63
- 5: C1-C2-C3-N4 -19°; C2-C3-N4-C5 -159°; C3-N4-C5-C6 162°; C5-C6-C7-C8 26°; C2-C3-Si13-C14 -62° | 1.32

C=C(C)[C@@H](O)CC(=O)Cc1ccc([N+](=O)[O-])cc1

- 1: C1-C2-C4-O5 125°; C2-C4-O5-H25 -59°; C2-C4-C6-C7 68°; C4-C6-C7-O8 36°; C6-C7-C9-C10 72° | 0.00
- 2: C1-C2-C4-O5 134°; C2-C4-O5-H25 -174°; C2-C4-C6-C7 177°; C4-C6-C7-O8 8°; C6-C7-C9-C10 -176°; hydrogen bond O5-H···O8 2.11 Å | 0.55
- 3: C1-C2-C4-O5 117°; C2-C4-O5-H25 -60°; C2-C4-C6-C7 176°; C4-C6-C7-O8 -77°; C6-C7-C9-C10 67° | 0.65
- 4: C1-C2-C4-O5 118°; C2-C4-O5-H25 -60°; C2-C4-C6-C7 177°; C4-C6-C7-O8 -75°; C6-C7-C9-C10 -167° | 0.92

CC(=O)N[C@@H]1CC[C@@H]2S[C@H](N[C@@H]3CN3)OC[C@H]2O1

- 1: C1-C2-N4-C5 12°; C2-N4-C5-C6 -169°; S9-C10-N11-C12 -55°; C10-N11-C12-C13 161°; N4 on C5 axial; S9 on C8 equatorial; C16 on C17 equatorial; C7 on C8 equatorial; N11 on C10 equatorial; O18 on C17 equatorial | 0.00
- 2: C1-C2-N4-C5 -176°; C2-N4-C5-C6 -149°; S9-C10-N11-C12 76°; C10-N11-C12-C13 139°; N4 on C5 axial; S9 on C8 equatorial; C16 on C17 equatorial; C7 on C8 equatorial; N11 on C10 equatorial; O18 on C17 equatorial | 0.32
- 3: C1-C2-N4-C5 -170°; C2-N4-C5-C6 -76°; S9-C10-N11-C12 -54°; C10-N11-C12-C13 160°; N4 on C5 axial; S9 on C8 equatorial; C16 on C17 equatorial; C7 on C8 equatorial; N11 on C10 equatorial; O18 on C17 equatorial | 0.72
- 4: C1-C2-N4-C5 16°; C2-N4-C5-C6 -82°; S9-C10-N11-C12 171°; C10-N11-C12-C13 -92°; N4 on C5 axial; S9 on C8 equatorial; C16 on C17 equatorial; C7 on C8 equatorial; N11 on C10 equatorial; O18 on C17 equatorial | 4.05
- 5: C1-C2-N4-C5 -177°; C2-N4-C5-C6 -83°; S9-C10-N11-C12 66°; C10-N11-C12-C13 140° | 4.54